## Conformers of CP(C)c1nsc(C(C)(C)C)n1 (computed, isolated molecules, atoms numbered as in the SMILES, hydrogens last, machine-learned potential, ±0.1 kcal/mol)

{"conformer": "1", "shape": "C1-P2-C4-N5 -124°; S6-C7-C8-C9 120°", "energy_above_the_lowest_kcal_per_mol": 0.00}
{"conformer": "2", "shape": "C1-P2-C4-N5 -28°; S6-C7-C8-C9 -131°", "energy_above_the_lowest_kcal_per_mol": 0.05}